# Acidities (computed, gas phase, 298.15 K, ±1.8 kJ/mol)

## C=NCCC(C)=O

{"ion_formed": "C=NC[CH-]C(C)=O", "atom": "C", "deprotonation_enthalpy_kj_per_mol": 1516}
{"ion_formed": "C=NCCC([CH2-])=O", "atom": "C", "deprotonation_enthalpy_kj_per_mol": 1523}

## C=NCCO

{"ion_formed": "C=NCC[O-]", "atom": "O", "deprotonation_enthalpy_kj_per_mol": 1561}